# Enthalpies of homolysis (calculated, gas phase, 298.15 K, some bonds left out, ±0.02 eV)

## CC(=O)ON1CC(S(C)(=O)=O)CC1=O

bond,radicals formed,enthalpy of homolysis (eV)
N-O,CC([O])=O + CS(=O)(=O)C1C[N]C(=O)C1,2.599
C-S,CC(=O)ON1C[CH]CC1=O + C[S](=O)=O,3.021
C-O,C[C]=O (acetyl radical) + CS(=O)(=O)C1CC(=O)N([O])C1,3.096
C-S,CC(=O)ON1CC([S](=O)=O)CC1=O + [CH3] (methyl radical),3.227
C-H,CC(=O)ON1[CH]C(S(C)(=O)=O)CC1=O + [H] (hydrogen atom),4.035
C-H,CC(=O)ON1CC(S(C)(=O)=O)[CH]C1=O + [H] (hydrogen atom),4.114
C-C,[CH3] (methyl radical) + CS(=O)(=O)C1CC(=O)N(O[C]=O)C1,4.214
C-H,CC(=O)ON1C[C](S(C)(=O)=O)CC1=O + [H] (hydrogen atom),4.273
C-H,[CH2]C(=O)ON1CC(S(C)(=O)=O)CC1=O + [H] (hydrogen atom),4.290
C-H,[CH2]S(=O)(=O)C1CC(=O)N(OC(C)=O)C1 + [H] (hydrogen atom),4.517

## CCc1ccc(N)nc1

bond,radicals formed,enthalpy of homolysis (eV)
C-C,[CH3] (methyl radical) + [CH2]c1ccc(N)nc1,3.336
C-H,C[CH]c1ccc(N)nc1 + [H] (hydrogen atom),3.775
N-H,CCc1ccc([NH])nc1 + [H] (hydrogen atom),4.065
C-H,[CH2]Cc1ccc(N)nc1 + [H] (hydrogen atom),4.401
C-C,[CH2]C (ethyl radical) + Nc1cc[c]cn1,4.493
C-N,CCc1cc[c]nc1 + [NH2] (amino radical),4.534
C-H,CCc1[c]nc(N)cc1 + [H] (hydrogen atom),4.648
C-H,CCc1[c]cc(N)nc1 + [H] (hydrogen atom),4.846
C-H,CCc1c[c]c(N)nc1 + [H] (hydrogen atom),4.883

## FCCN=C=S

bond,radicals formed,enthalpy of homolysis (eV)
C-N,[CH2]CF + [N]=C=S,3.183
C-C,[CH2]F + [CH2]N=C=S,3.537
C-H,FC[CH]N=C=S + [H] (hydrogen atom),3.927
C-H,F[CH]CN=C=S + [H] (hydrogen atom),4.351
C-F,[F] (fluorine atom) + [CH2]CN=C=S,4.877

## C[Si](C)(C)CC(Cl)=C=O

bond,radicals formed,enthalpy of homolysis (eV)
C-Cl,C[Si](C)(C)C[C]=C=O + [Cl] (chlorine atom),3.171
C-Si,C[Si](C)C + [CH2]C(Cl)=C=O,3.465
C-H,C[Si](C)(C)[CH]C(Cl)=C=O + [H] (hydrogen atom),3.704
C-C,[CH2][Si](C)(C)C + O=C=[C]Cl,3.866
C-Si,[CH3] (methyl radical) + C[Si](C)CC(Cl)=C=O,4.020
C-H,[CH2][Si](C)(C)CC(Cl)=C=O + [H] (hydrogen atom),4.388

## NC(=O)CNc1cccc(CO)c1

bond,radicals formed,enthalpy of homolysis (eV)
C-N,[CH2]C(N)=O + [NH]c1cccc(CO)c1,3.105
C-C,N[C]=O + [CH2]Nc1cccc(CO)c1,3.472
C-O,[CH2]c1cccc(NCC(N)=O)c1 + [OH] (hydroxyl radical),3.528
C-H,NC(=O)CNc1cccc([CH]O)c1 + [H] (hydrogen atom),3.607
C-H,NC(=O)[CH]Nc1cccc(CO)c1 + [H] (hydrogen atom),3.738
N-H,NC(=O)C[N]c1cccc(CO)c1 + [H] (hydrogen atom),3.892
C-C,NC(=O)CNc1c[c]ccc1 + [CH2]O,4.304
C-N,[NH]CC(N)=O + OCc1c[c]ccc1,4.346
C-N,[NH2] (amino radical) + O=[C]CNc1cccc(CO)c1,4.408
O-H,NC(=O)CNc1cccc(C[O])c1 + [H] (hydrogen atom),4.540
C-H,NC(=O)CNc1c[c]cc(CO)c1 + [H] (hydrogen atom),4.885
C-H,NC(=O)CNc1[c]c(CO)ccc1 + [H] (hydrogen atom),4.918
C-H,NC(=O)CNc1[c]ccc(CO)c1 + [H] (hydrogen atom),4.928
C-H,NC(=O)CNc1cc[c]c(CO)c1 + [H] (hydrogen atom),4.932
N-H,[NH]C(=O)CNc1cccc(CO)c1 + [H] (hydrogen atom),4.958

## COC(=O)C=CC(=O)OO

bond,radicals formed,enthalpy of homolysis (eV)
O-O,COC(=O)C=CC([O])=O + [OH] (hydroxyl radical),2.011
C-O,COC(=O)C=C[C]=O + [O]O,3.118
C-O,[CH3] (methyl radical) + [O]C(=O)C=CC(=O)OO,3.901
C-O,C[O] (methoxy radical) + O=[C]C=CC(=O)OO,3.923
O-H,COC(=O)C=CC(=O)O[O] + [H] (hydrogen atom),4.241
C-H,[CH2]OC(=O)C=CC(=O)OO + [H] (hydrogen atom),4.310
C-C,CO[C]=O + [CH]=CC(=O)OO,4.585
C-H,COC(=O)[C]=CC(=O)OO + [H] (hydrogen atom),4.948
C-H,COC(=O)C=[C]C(=O)OO + [H] (hydrogen atom),4.970

## N#Cc1ccc(-c2ccnc(O)c2)cc1

bond,radicals formed,enthalpy of homolysis (eV)
O-H,N#Cc1ccc(-c2ccnc([O])c2)cc1 + [H] (hydrogen atom),4.250
C-H,N#Cc1ccc(-c2c[c]nc(O)c2)cc1 + [H] (hydrogen atom),4.720
C-H,N#Cc1c[c]c(-c2ccnc(O)c2)cc1 + [H] (hydrogen atom),4.914
C-H,N#Cc1[c]cc(-c2ccnc(O)c2)cc1 + [H] (hydrogen atom),4.969
C-H,N#Cc1ccc(-c2[c]cnc(O)c2)cc1 + [H] (hydrogen atom),4.973
C-H,N#Cc1ccc(-c2[c]c(O)ncc2)cc1 + [H] (hydrogen atom),4.978
C-O,N#Cc1ccc(-c2c[c]ncc2)cc1 + [OH] (hydroxyl radical),5.005
C-C,N#Cc1cc[c]cc1 + Oc1c[c]ccn1,5.124
C-C,[C]#N + Oc1cc(-c2cc[c]cc2)ccn1,5.793